**Isomers of C3H6O3, calculated (isolated molecules, 298.15 K, ±0.16 kcal/mol)**

isomer	relative enthalpy (kcal/mol)
COC/C=[O+]\[O-]	0.0
COC/C=[O+]/[O-]	4.9